Proton affinities, computed (isolated molecules, 298.15 K, from a machine-learned potential, ±1.9 kJ/mol)

CNCOC

ion formed: atom | proton affinity (kJ/mol)
C[NH2+]COC: N | 921

CNCOC(C)=O

C[NH2+]COC(C)=O: N | 915

CNCc1ccccc1

C[NH2+]Cc1ccccc1: N | 951

COC(=O)CNCC=O

COC(=O)C[NH2+]CC=O: N | 924
COC(=[OH+])CNCC=O: O | 896